Geometry (calculated, isolated molecules, Å, at the energy minimum):

23
C7H14FN
H 0.0506 -1.8161 -2.0057
H -0.9235 -1.9011 0.3834
N 1.3976 1.7792 1.4447
H -0.3150 1.8859 -1.5818
H 1.4255 -1.0845 -0.1311
H -1.0168 1.8248 0.0399
C -1.3365 -0.9166 0.1623
H -1.9489 1.2636 -1.3480
H 1.6258 0.0292 3.2200
C 1.1571 0.5512 1.2060
H -1.5237 -0.4035 1.1054
H -0.0684 -0.2612 2.7729
H 1.4805 2.3005 0.5729
C 1.0319 -0.0681 -0.1606
F 1.2473 -1.6438 2.1589
H -2.2999 -1.0519 -0.3306
C -0.9492 1.3004 -0.9133
C 0.9640 -0.3139 2.4293
H 1.6569 0.5114 -0.8443
C -0.4003 -0.1127 -0.7376
H 0.3591 -0.2518 -2.7672
C -0.3155 -0.7932 -2.1024
H -1.2987 -0.8277 -2.5730
SMILES: CC(C)(C)CC(=N)CF

16
C6H8BrN
C 1.2004 -0.3428 0.5152
C 0.7038 -1.4849 -1.6787
H 0.7692 -2.3559 -2.3138
Br -3.9824 0.6807 1.9244
C 1.2417 -1.4892 -0.4607
N -2.6705 1.5692 0.8988
H 0.1828 -0.6208 -2.0676
H -1.4164 -0.0320 1.3335
H 1.7485 -2.3803 -0.1089
C -1.5628 0.9255 0.8408
H 0.5916 -0.6300 1.3740
H 1.4412 1.4526 -0.7236
H -0.7045 2.4477 -0.4211
C 0.7283 0.9435 -0.0857
C -0.4795 1.5075 0.0638
H 2.2084 -0.1908 0.9095
SMILES: C=CC/C=C\C=N\Br

22
C11H7F3O
C 2.5019 -0.8716 -0.0918
F 3.6909 -0.6168 0.4578
O -2.0378 -1.9998 -2.3864
H 2.7640 1.0568 1.7205
C -0.8908 0.7881 0.4685
C -0.3002 -1.0483 -1.0310
F 2.6575 -0.7590 -1.4212
C 0.7631 1.8472 1.8848
C -2.2269 0.6891 0.0040
H 1.0358 2.5832 2.6264
H -3.5968 -0.3190 -1.2983
H -1.3021 -2.5522 -2.6612
C -2.5828 -0.2354 -0.9359
C -0.5283 1.7492 1.4401
C 0.0897 -0.0942 -0.0576
C 1.7461 0.9794 1.3707
C -1.6032 -1.1098 -1.4542
H -2.9678 1.3652 0.4088
F 2.2317 -2.1647 0.1507
H -1.2941 2.4089 1.8261
C 1.4244 0.0350 0.4279
H 0.4256 -1.7312 -1.4487
SMILES: Oc1ccc2cccc(C(F)(F)F)c2c1